Reaction thermochemistry (calculated, isolated molecules, 298.15 K, machine-learned potential, ±0.6 kcal/mol)

reaction,type,heat of reaction (kcal/mol)
COCCC(=N)OCN + ClCl -> COCC(Cl)C(=N)OCN + Cl,chlorination of a saturated carbon,-27.4
COCCC(=N)OCN + C -> CC(=N)OCN + CCOC,exchange of groups with methane,-0.5
COCCC(=N)OCN + C -> CCCOC + N=COCN,exchange of groups with methane,7.0
COCCC(=N)OCN + [H][H] -> COCCC(N)OCN,hydrogenation of the C=N bond,-13.4